Conformers, calculated (isolated molecules, atoms numbered as in the SMILES, hydrogens last, ±0.004 eV):

**N/C=C/C=N/CN**

conformer,shape,relative energy (eV)
1,H8-N1-C2-C3 18°; C2-C3-C4-N5 180°; C4-N5-C6-N7 -123°; N5-C6-N7-H15 59°,0.000
2,H8-N1-C2-C3 -18°; C2-C3-C4-N5 -180°; C4-N5-C6-N7 -118°; N5-C6-N7-H15 -171°,0.107
3,H8-N1-C2-C3 155°; C2-C3-C4-N5 180°; C4-N5-C6-N7 -119°; N5-C6-N7-H15 -170°,0.109

**CC(=O)OCC(=O)N(C)CCO**

conformer,shape,relative energy (eV)
1,C1-C2-O4-C5 173°; C2-O4-C5-C6 -64°; O4-C5-C6-O7 -25°; C5-C6-N8-C9 180°; C6-N8-C10-C11 -91°; hydrogen bond O12-H···O3 1.97 Å,0.000
2,C1-C2-O4-C5 -173°; C2-O4-C5-C6 61°; O4-C5-C6-O7 33°; C5-C6-N8-C9 4°; C6-N8-C10-C11 -67°; hydrogen bond O12-H···O3 2.09 Å,0.048
3,C1-C2-O4-C5 -173°; C2-O4-C5-C6 62°; O4-C5-C6-O7 28°; C5-C6-N8-C9 2°; C6-N8-C10-C11 -65°; hydrogen bond O12-H···O3 2.09 Å,0.048
4,C1-C2-O4-C5 172°; C2-O4-C5-C6 -72°; O4-C5-C6-O7 -8°; C5-C6-N8-C9 2°; C6-N8-C10-C11 -88°; hydrogen bond O12-H···O7 1.94 Å,0.080
5,C1-C2-O4-C5 171°; C2-O4-C5-C6 -74°; O4-C5-C6-O7 -2°; C5-C6-N8-C9 -8°; C6-N8-C10-C11 75°; hydrogen bond O12-H···O7 1.89 Å,0.104

**CN(C)c1nccc(C(N)=O)n1**

conformer,shape,relative energy (eV)
1,C1-N2-C4-N5 -170°; C7-C8-C9-N10 178°; C8-C9-N10-H21 179°,0.000
2,C1-N2-C4-N5 -11°; C7-C8-C9-N10 -37°; C8-C9-N10-H21 -173°,0.306

**N/N=C/C=C/B(O)O**

conformer,shape,relative energy (eV)
1,H9-N1-N2-C3 155°; N2-C3-C4-C5 179°; C4-C5-B6-O7 180°; C5-B6-O7-H14 180°; C5-B6-O8-H15 -1°,0.000
2,H9-N1-N2-C3 155°; N2-C3-C4-C5 180°; C4-C5-B6-O7 -180°; C5-B6-O7-H14 0°; C5-B6-O8-H15 -180°,0.005
3,H9-N1-N2-C3 155°; N2-C3-C4-C5 180°; C4-C5-B6-O7 -180°; C5-B6-O7-H14 180°; C5-B6-O8-H15 -179°,0.106

**N/N=C/C=C\B(O)O**

conformer,shape,relative energy (eV)
1,H9-N1-N2-C3 -153°; N2-C3-C4-C5 2°; C4-C5-B6-O7 0°; C5-B6-O7-H14 0°; C5-B6-O8-H15 -180°; hydrogen bond O7-H···N2 1.77 Å,0.000
2,H9-N1-N2-C3 27°; N2-C3-C4-C5 177°; C4-C5-B6-O7 144°; C5-B6-O7-H14 177°; C5-B6-O8-H15 -6°,0.164
3,H9-N1-N2-C3 -28°; N2-C3-C4-C5 -179°; C4-C5-B6-O7 1°; C5-B6-O7-H14 -179°; C5-B6-O8-H15 -179°,0.202

**N/N=C\C=C/B(O)O**

conformer,shape,relative energy (eV)
1,H9-N1-N2-C3 33°; N2-C3-C4-C5 62°; C4-C5-B6-O7 144°; C5-B6-O7-H14 -180°; C5-B6-O8-H15 -6°,0.000
2,H9-N1-N2-C3 163°; N2-C3-C4-C5 -156°; C4-C5-B6-O7 23°; C5-B6-O7-H14 3°; C5-B6-O8-H15 -179°,0.105
3,H9-N1-N2-C3 -40°; N2-C3-C4-C5 168°; C4-C5-B6-O7 179°; C5-B6-O7-H14 0°; C5-B6-O8-H15 180°,0.108